Bond lengths and angles of CP(C)[C@@H]1CN[C@](F)(C(F)(F)F)CCS1, calculated (isolated molecules, atoms numbered as in the SMILES, hydrogens last)

bond: length (Å)
- C1-P2: 1.837
- P2-C3: 1.831
- P2-C4: 1.866
- C4-C5: 1.523
- C5-N6: 1.465
- N6-C7: 1.408
- C7-F8: 1.411
- C7-C9: 1.538
- C9-F10: 1.333
- C9-F11: 1.336
- C9-F12: 1.329
- C7-C13: 1.518
- C13-C14: 1.524
- C14-S15: 1.807
- S15-C4: 1.826
- C1-H16: 1.091
- C1-H17: 1.090
- C1-H18: 1.089
- C3-H19: 1.090
- C3-H20: 1.087
- C3-H21: 1.091
- C4-H22: 1.094
- C5-H23: 1.089
- C5-H24: 1.092
- N6-H25: 1.009
- C13-H26: 1.090
- C13-H27: 1.088
- C14-H28: 1.088
- C14-H29: 1.090

angle: value (degrees)
- C1-P2-C3: 98.5
- C1-P2-C4: 98.1
- C3-P2-C4: 104.4
- P2-C4-C5: 111.4
- P2-C4-S15: 115.8
- C5-C4-S15: 114.5
- C4-C5-N6: 114.1
- C5-N6-C7: 118.3
- N6-C7-F8: 111.6
- N6-C7-C9: 107.8
- N6-C7-C13: 115.9
- F8-C7-C9: 104.0
- F8-C7-C13: 106.9
- C9-C7-C13: 110.0